Computed bonds broken and formed (gas phase, 298.15 K, bond dissociation enthalpies in kJ/mol, ±2 kJ/mol)

CS(=O)(=O)c1cnc(CO)nc1 + ClCl -> CS(=O)(=O)c1cnc(CO)nc1Cl + Cl
Broken: C-H in CS(=O)(=O)c1cnc(CO)nc1 451.9, Cl-Cl in ClCl 242.0
Formed: C-Cl in CS(=O)(=O)c1cnc(CO)nc1Cl 379.6, H-Cl in Cl 431.1
ΔH = 693.9 - 810.7 = -116.8 kJ/mol

CS(=O)(=O)c1cnc(F)nc1 + C -> CF + CS(=O)(=O)c1cncnc1
Broken: F-C in CS(=O)(=O)c1cnc(F)nc1 542.0, C-H in C 438.0
Formed: F-C in CF 461.5, C-H in CS(=O)(=O)c1cncnc1 458.2
ΔH = 980.0 - 919.7 = 60.3 kJ/mol

CS(=O)(=O)c1cnc(O)nc1 + CCl -> CO + CS(=O)(=O)c1cnc(Cl)nc1
Broken: O-C in CS(=O)(=O)c1cnc(O)nc1 500.1, C-Cl in CCl 349.7
Formed: O-C in CO 384.1, C-Cl in CS(=O)(=O)c1cnc(Cl)nc1 390.9
ΔH = 849.8 - 775.0 = 74.8 kJ/mol

CS(=O)(=O)c1cncnc1 + Br -> CS(=O)(=O)c1cnc(Br)nc1 + [H][H]
Broken: C-H in CS(=O)(=O)c1cncnc1 458.2, Br-H in Br 364.7
Formed: C-Br in CS(=O)(=O)c1cnc(Br)nc1 324.9, H-H in [H][H] 435.4
ΔH = 822.9 - 760.3 = 62.6 kJ/mol